Calculated deprotonation enthalpy by substituent (isolated molecules, 298.15 K, from a machine-learned potential, ±1.8 kJ/mol)

| substituent | molecule | product | deprotonation enthalpy (kJ/mol) |
| --- | --- | --- | --- |
| carboxy | C=CCC(=O)C(O)C(=O)O | C=CCC(=O)[C-](O)C(=O)O | 1400.7 |
| 4-chlorophenyl | C=CCC(=O)C(O)c1ccc(Cl)cc1 | C=CCC(=O)[C-](O)c1ccc(Cl)cc1 | 1433.2 |
| 4-methoxyphenyl | C=CCC(=O)C(O)c1ccc(OC)cc1 | C=CCC(=O)[C-](O)c1ccc(OC)cc1 | 1459.5 |
| propargyl | C#CCC(O)C(=O)CC=C | C#CC[C-](O)C(=O)CC=C | 1492.5 |
| phenoxy | C=CCC(=O)C(O)Oc1ccccc1 | C=CCC(=O)[C-](O)Oc1ccccc1 | 1497.5 |
| H | C=CCC(=O)CO | C=CCC(=O)[CH-]O | 1501.7 |
| dimethylamino | C=CCC(=O)C(O)N(C)C | C=CCC(=O)[C-](O)N(C)C | 1509.5 |